Geometry and vibrations, calculated (gas phase, Å, at the energy minimum)

**O=C(O[C@@H]1CCCOC1)c1ncnc2cc(C(F)(F)F)ccc12, C15H13F3N2O3**

Vibrational wavenumbers, cm⁻¹: 12, 21, 36, 52, 60, 86, 111, 124, 173, 183, 196, 210, 240, 259, 293, 342, 359, 360, 372, 404, 427, 443, 479, 500, 509, 515, 551, 567, 588, 605, 638, 682, 704, 724, 753, 773, 797, 822, 850, 861, 869, 874, 894, 906, 919, 929, 945, 982, 996, 997, 1033, 1048, 1060, 1084, 1101, 1128, 1150, 1168, 1179, 1183, 1217, 1229, 1249, 1251, 1264, 1295, 1300, 1317, 1332, 1360, 1365, 1369, 1378, 1387, 1396, 1406, 1420, 1423, 1451, 1481, 1489, 1490, 1496, 1511, 1533, 1605, 1615, 1683, 1770, 2975, 2982, 3040, 3054, 3091, 3100, 3108, 3117, 3131, 3197, 3203, 3226, 3237
Zero-point energy: 7.357 eV
Entropy at 298.15 K (vibrations below 60 cm^-1 counted as 60): 591.0 J/(mol K)
Rotational constants (GHz): 0.597, 0.109, 0.101

36
C15H13F3N2O3
O 1.3207 1.5063 0.4686
C 0.8498 0.4237 0.7246
O 0.1813 0.1190 1.8275
C 0.0429 1.1813 2.8011
C -0.2849 0.5028 4.1172
C -1.6891 -0.0906 4.0776
C -2.6809 0.9655 3.6248
O -2.3286 1.4895 2.3540
C -1.0717 2.1263 2.3850
C 0.9699 -0.7639 -0.1945
N 1.1463 -1.9314 0.3794
C 1.2966 -2.9985 -0.4448
N 1.2621 -3.0008 -1.7532
C 1.0637 -1.7954 -2.3517
C 1.0060 -1.7541 -3.7659
C 0.8079 -0.5553 -4.3907
C 0.7535 -0.4667 -5.8886
F 1.7404 0.3054 -6.3613
F -0.3970 0.0817 -6.2994
F 0.8614 -1.6581 -6.4750
C 0.6578 0.6435 -3.6524
C 0.7141 0.6257 -2.2862
C 0.9202 -0.6033 -1.6064
H 0.9847 1.7268 2.8464
H -0.2254 1.2610 4.9021
H 0.4647 -0.2569 4.3337
H -1.7174 -0.9268 3.3788
H -1.9732 -0.4656 5.0614
H -3.6809 0.5537 3.5137
H -2.7219 1.7846 4.3558
H -0.8898 2.5191 1.3885
H -1.0830 2.9646 3.0948
H 1.4589 -3.9473 0.0478
H 1.1215 -2.6769 -4.3134
H 0.5010 1.5734 -4.1798
H 0.6185 1.5376 -1.7195

**O=C(O[C@@H]1CCCS1)c1cccnc1/C=C\c1ccccc1, C18H17NO2S**

Vibrational wavenumbers, cm⁻¹: 30, 37, 42, 58, 67, 72, 79, 106, 132, 144, 177, 202, 227, 258, 286, 312, 372, 389, 411, 423, 435, 459, 503, 508, 529, 562, 580, 605, 626, 659, 692, 697, 711, 744, 754, 765, 775, 793, 796, 830, 857, 862, 865, 902, 905, 917, 942, 952, 976, 983, 990, 1002, 1003, 1005, 1016, 1048, 1053, 1063, 1074, 1096, 1100, 1147, 1159, 1171, 1176, 1188, 1199, 1229, 1230, 1246, 1263, 1271, 1285, 1302, 1310, 1324, 1345, 1356, 1366, 1375, 1422, 1472, 1480, 1481, 1485, 1490, 1507, 1530, 1610, 1621, 1628, 1648, 1689, 1787, 3054, 3057, 3066, 3106, 3118, 3129, 3136, 3156, 3172, 3174, 3178, 3185, 3186, 3194, 3201, 3203, 3216
Zero-point energy: 8.479 eV
Entropy at 298.15 K (vibrations below 60 cm^-1 counted as 60): 595.9 J/(mol K)
Rotational constants (GHz): 0.365, 0.238, 0.184

39
C18H17NO2S
O -0.2547 -1.9687 -1.1396
C 0.3605 -1.1699 -0.4832
O -0.0573 -0.6958 0.7060
C -1.3015 -1.2461 1.1743
C -1.7268 -0.4076 2.3621
C -0.9162 -0.9140 3.5479
C -1.0689 -2.4305 3.5440
S -1.0954 -2.9374 1.7881
C 1.6958 -0.6090 -0.8329
C 2.6634 -0.5143 0.1616
C 3.9426 -0.1014 -0.1754
C 4.2016 0.1968 -1.5064
N 3.2806 0.1406 -2.4685
C 2.0357 -0.2351 -2.1429
C 1.0771 -0.2155 -3.2662
C -0.1319 0.3586 -3.2720
C -0.7463 1.1192 -2.1701
C -2.0872 0.8987 -1.8411
C -2.6869 1.5975 -0.8006
C -1.9574 2.5393 -0.0808
C -0.6283 2.7804 -0.4122
C -0.0276 2.0779 -1.4501
H -2.0060 -1.2485 0.3485
H -1.5648 0.6476 2.1469
H -2.7914 -0.5713 2.5364
H 0.1316 -0.6461 3.4089
H -1.2550 -0.4867 4.4909
H -0.2477 -2.9367 4.0449
H -2.0052 -2.7336 4.0095
H 2.4094 -0.7823 1.1769
H 4.7238 -0.0286 0.5665
H 5.1932 0.4965 -1.8203
H 1.4354 -0.6907 -4.1698
H -0.7333 0.2507 -4.1672
H -2.6531 0.1629 -2.3977
H -3.7235 1.4112 -0.5549
H -2.4254 3.0896 0.7239
H -0.0600 3.5221 0.1315
H 1.0012 2.2800 -1.7168

**O=C(O[C@@H]1CCCS1)c1ccnc(Nc2ccccc2)c1, C16H16N2O2S**

Vibrational wavenumbers, cm⁻¹: 12, 27, 33, 44, 56, 80, 87, 121, 172, 178, 205, 227, 248, 287, 326, 360, 384, 409, 416, 444, 450, 493, 503, 511, 569, 600, 601, 624, 660, 694, 698, 708, 749, 758, 764, 779, 825, 844, 852, 857, 878, 903, 907, 917, 929, 940, 975, 984, 987, 1001, 1002, 1012, 1018, 1049, 1054, 1064, 1104, 1121, 1133, 1156, 1172, 1190, 1199, 1232, 1246, 1266, 1273, 1291, 1302, 1311, 1322, 1340, 1347, 1360, 1368, 1376, 1457, 1468, 1481, 1491, 1503, 1507, 1532, 1564, 1614, 1638, 1648, 1661, 1780, 3058, 3060, 3067, 3108, 3118, 3132, 3133, 3176, 3177, 3188, 3197, 3208, 3214, 3234, 3236, 3624
Zero-point energy: 8.038 eV
Entropy at 298.15 K (vibrations below 60 cm^-1 counted as 60): 581.8 J/(mol K)
Rotational constants (GHz): 0.618, 0.122, 0.106

37
C16H16N2O2S
O 1.6514 0.8168 -0.2368
C 1.3944 -0.2987 0.1397
O 2.2876 -1.1104 0.7295
C 3.5888 -0.5301 0.9433
C 4.4941 -1.6573 1.3970
C 4.2037 -1.8589 2.8783
C 4.2785 -0.4743 3.5093
S 3.5705 0.6835 2.2855
C 0.0544 -0.9397 0.0100
C -0.2160 -2.2168 0.4992
C -1.4966 -2.7101 0.3061
N -2.4790 -2.0318 -0.2881
C -2.2109 -0.7990 -0.7362
N -3.2751 -0.1816 -1.3489
C -3.3963 1.1461 -1.7757
C -4.1687 1.4113 -2.9089
C -4.3574 2.7164 -3.3411
C -3.7628 3.7751 -2.6625
C -2.9993 3.5127 -1.5312
C -2.8248 2.2110 -1.0768
C -0.9402 -0.2171 -0.6242
H 3.9008 -0.0392 0.0267
H 5.5300 -1.3470 1.2546
H 4.3113 -2.5491 0.7994
H 3.1997 -2.2662 2.9979
H 4.9091 -2.5445 3.3463
H 3.7086 -0.4024 4.4318
H 5.3095 -0.1860 3.7070
H 0.5397 -2.7990 1.0008
H -1.7569 -3.7032 0.6489
H -4.0482 -0.8009 -1.5234
H -4.6139 0.5864 -3.4494
H -4.9595 2.9035 -4.2188
H -3.8992 4.7899 -3.0061
H -2.5468 4.3263 -0.9823
H -2.2661 2.0283 -0.1712
H -0.7144 0.7559 -1.0298